# Electron affinities of radicals, computed (isolated molecules, 298.15 K, ±0.02 eV)

radical	anion	electron affinity (eV)
[O]Cc1ccc(Cl)cn1	[O-]Cc1ccc(Cl)cn1	2.377
CN(C)CC(N)[CH]C(=O)O	CN(C)CC(N)[CH-]C(=O)O	1.928
CN(C)CC(N)CC([O])=O	CN(C)CC(N)CC(=O)[O-]	3.481
O=C(F)[C]1CC1	O=C(F)[C-]1CC1	2.218
[CH2]C(=O)CN=CC(N)=O	[CH2-]C(=O)CN=CC(N)=O	2.642
CC(=O)[CH]N=CC(N)=O	CC(=O)[CH-]N=CC(N)=O	2.593
CC(=O)CN=CC([NH])=O	CC(=O)CN=CC([NH-])=O	3.295
CCCC=CC(=O)[CH]C(=O)O	CCCC=CC(=O)[CH-]C(=O)O	3.290
CCCC=CC(=O)CC([O])=O	CCCC=CC(=O)CC(=O)[O-]	3.767